**Calculated proton affinities (isolated molecules, 298.15 K, from a machine-learned potential, ±0.02 eV)**

C#CC1CCCCN1

ion formed: atom | proton affinity (eV)
C#CC1CCCC[NH2+]1: N | 9.791

C1CC(C2CC2)NC(C2CC2)C1

C1CC(C2CC2)[NH2+]C(C2CC2)C1: N | 10.204

C1CCC(C2CC2)NC1

C1CCC(C2CC2)[NH2+]C1: N | 10.053

C1CCNCC1 (piperidine)

C1CC[NH2+]CC1: N | 9.879

C=CC1CCCC(C(=O)OC)N1

C=CC1CCCC(C(=O)OC)[NH2+]1: N | 9.992

C=CC1CCCC(C(C)(C)C)N1

C=CC1CCCC(C(C)(C)C)[NH2+]1: N | 10.146

C=CC1CCCC(C(C)=O)N1

C=CC1CCCC(C(C)=O)[NH2+]1: N | 9.994

C=CC1CCCC(C(C)C)N1

C=CC1CCCC(C(C)C)[NH2+]1: N | 10.112

C=CC1CCCC(C(F)(F)F)N1

C=CC1CCCC(C(F)(F)F)[NH2+]1: N | 9.537

C=CC1CCCC(C=O)N1

C=CC1CCCC(C=O)[NH2+]1: N | 9.821

C=CC1CCCC(F)N1

C=CC1CCCC(F)[NH2+]1: N | 9.438